Electron affinities of radicals, calculated (isolated molecules, 298.15 K, ±1.9 kJ/mol):

radical: anion, electron affinity (kJ/mol)
NCSC[O]: NCSC[O-], 260
[NH]c1cncc(CO)c1: [NH-]c1cncc(CO)c1, 200
Nc1cncc(C[O])c1: Nc1cncc(C[O-])c1, 223
N#Cc1ccnc([NH])n1: N#Cc1ccnc([NH-])n1, 298
[NH]NC1CNC(N)N1: [NH-]NC1CNC(N)N1, 68
N[N]C1CNC(N)N1: N[N-]C1CNC(N)N1, 44
NNC1C[N]C(N)N1: NNC1C[N-]C(N)N1, 124
[NH]C1NCC(NN)N1: [NH-]C1NCC(NN)N1, 149
NNC1CNC(N)[N]1: NNC1CNC(N)[N-]1, 151